## Computed bond dissociation enthalpies (isolated molecules, 298.15 K, ±0.5 kcal/mol)

### C=CC(CO)CS(C)(=O)=O

bond: radicals formed; bond dissociation enthalpy (kcal/mol)
- C-H: [CH]=CC(CO)CS(C)(=O)=O + hydrogen atom ([H]); 110.5
- C-H: C=[C]C(CO)CS(C)(=O)=O + hydrogen atom ([H]); 108.4
- O-H: C=CC(C[O])CS(C)(=O)=O + hydrogen atom ([H]); 106.5
- C-H: [CH2]S(=O)(=O)CC(C=C)CO + hydrogen atom ([H]); 104.9
- C-H: C=CC([CH]S(C)(=O)=O)CO + hydrogen atom ([H]); 99.8
- C-C: vinyl radical ([CH]=C) + CS(=O)(=O)C[CH]CO; 96.8
- C-O: [CH2]C(C=C)CS(C)(=O)=O + hydroxyl radical ([OH]); 96.5
- C-H: C=CC([CH]O)CS(C)(=O)=O + hydrogen atom ([H]); 95.3
- C-H: C=C[C](CO)CS(C)(=O)=O + hydrogen atom ([H]); 82.6
- C-C: C=C[CH]CO + [CH2]S(C)(=O)=O; 80.3
- C-S: [CH2]C(C=C)CO + C[S](=O)=O; 72.8
- C-S: C=CC(CO)C[S](=O)=O + methyl radical ([CH3]); 72.6
- C-C: C=C[CH]CS(C)(=O)=O + [CH2]O; 72.0

### C=CCC(CO)CC(=O)OC

- C-H: [CH]=CCC(CO)CC(=O)OC + hydrogen atom ([H]); 110.1
- C-H: C=[C]CC(CO)CC(=O)OC + hydrogen atom ([H]); 107.2
- O-H: C=CCC(C[O])CC(=O)OC + hydrogen atom ([H]); 103.9
- C-O: C=CCC(CO)C[C]=O + methoxy radical (C[O]); 99.9
- C-C: vinyl radical ([CH]=C) + [CH2]C(CO)CC(=O)OC; 99.8
- C-H: [CH2]OC(=O)CC(CO)CC=C + hydrogen atom ([H]); 99.6
- C-H: C=CC[C](CO)CC(=O)OC + hydrogen atom ([H]); 96.7
- C-O: [CH2]C(CC=C)CC(=O)OC + hydroxyl radical ([OH]); 94.5
- C-H: C=CCC([CH]C(=O)OC)CO + hydrogen atom ([H]); 94.0
- C-C: [CH2]C(CO)CC=C + CO[C]=O; 93.9
- C-H: C=CCC([CH]O)CC(=O)OC + hydrogen atom ([H]); 92.5
- C-O: C=CCC(CO)CC([O])=O + methyl radical ([CH3]); 87.1
- C-C: C=CC[CH]CC(=O)OC + [CH2]O; 86.2
- C-C: C=CC[CH]CO + [CH2]C(=O)OC; 85.7
- C-H: C=C[CH]C(CO)CC(=O)OC + hydrogen atom ([H]); 85.0
- C-C: allyl radical ([CH2]C=C) + COC(=O)C[CH]CO; 72.9

### C=CCC(CO)CP(C)C

- C-H: [CH]=CCC(CO)CP(C)C + hydrogen atom ([H]); 111.1
- C-H: C=[C]CC(CO)CP(C)C + hydrogen atom ([H]); 107.0
- O-H: C=CCC(C[O])CP(C)C + hydrogen atom ([H]); 104.6
- C-C: vinyl radical ([CH]=C) + [CH2]C(CO)CP(C)C; 99.6
- C-H: [CH2]P(C)CC(CO)CC=C + hydrogen atom ([H]); 96.8
- C-H: C=CCC([CH]O)CP(C)C + hydrogen atom ([H]); 95.1
- C-O: [CH2]C(CC=C)CP(C)C + hydroxyl radical ([OH]); 94.6
- C-H: C=CCC([CH]P(C)C)CO + hydrogen atom ([H]); 94.5
- C-H: C=CC[C](CO)CP(C)C + hydrogen atom ([H]); 94.5
- C-H: C=C[CH]C(CO)CP(C)C + hydrogen atom ([H]); 84.6
- C-C: C=CC[CH]CP(C)C + [CH2]O; 84.0
- C-C: C=CC[CH]CO + [CH2]P(C)C; 83.6
- C-P: C=CCC(CO)C[P]C + methyl radical ([CH3]); 74.5
- C-P: [CH2]C(CO)CC=C + C[P]C; 72.5
- C-C: allyl radical ([CH2]C=C) + CP(C)C[CH]CO; 71.5

### C=CCC(CO)c1cccs1

- C-H: C=CCC(CO)c1cc[c]s1 + hydrogen atom ([H]); 117.6
- C-H: C=CCC(CO)c1[c]ccs1 + hydrogen atom ([H]); 115.6
- C-H: C=CCC(CO)c1c[c]cs1 + hydrogen atom ([H]); 115.5
- C-H: [CH]=CCC(CO)c1cccs1 + hydrogen atom ([H]); 111.7
- C-C: C=CC[CH]CO + [c]1cccs1; 108.7
- C-H: C=[C]CC(CO)c1cccs1 + hydrogen atom ([H]); 108.1
- O-H: C=CCC(C[O])c1cccs1 + hydrogen atom ([H]); 105.7
- C-C: vinyl radical ([CH]=C) + [CH2]C(CO)c1cccs1; 100.6
- C-O: [CH2]C(CC=C)c1cccs1 + hydroxyl radical ([OH]); 95.7
- C-H: C=CCC([CH]O)c1cccs1 + hydrogen atom ([H]); 95.7
- C-H: C=CC[C](CO)c1cccs1 + hydrogen atom ([H]); 86.3
- C-H: C=C[CH]C(CO)c1cccs1 + hydrogen atom ([H]); 86.1
- C-C: C=CC[CH]c1cccs1 + [CH2]O; 73.0
- C-C: allyl radical ([CH2]C=C) + OC[CH]c1cccs1; 61.5

### C=CCCC(C=C)CO

- C-H: [CH]=CC(CO)CCC=C + hydrogen atom ([H]); 111.3
- C-H: [CH]=CCCC(C=C)CO + hydrogen atom ([H]); 110.9
- C-H: C=[C]C(CO)CCC=C + hydrogen atom ([H]); 107.9
- C-H: C=[C]CCC(C=C)CO + hydrogen atom ([H]); 107.4
- O-H: C=CCCC(C=C)C[O] + hydrogen atom ([H]); 105.3
- C-C: C=CCC[CH]CO + vinyl radical ([CH]=C); 100.9
- C-C: vinyl radical ([CH]=C) + [CH2]CC(C=C)CO; 100.2
- C-H: C=CC[CH]C(C=C)CO + hydrogen atom ([H]); 99.8
- C-O: [CH2]C(C=C)CCC=C + hydroxyl radical ([OH]); 95.8
- C-H: C=CCCC([CH]O)C=C + hydrogen atom ([H]); 94.9
- C-H: C=C[CH]CC(C=C)CO + hydrogen atom ([H]); 85.3
- C-H: C=CCC[C](C=C)CO + hydrogen atom ([H]); 84.7
- C-C: [CH2]CC=C + C=C[CH]CO; 76.9
- C-C: allyl radical ([CH2]C=C) + [CH2]C(C=C)CO; 75.2
- C-C: C=C[CH]CCC=C + [CH2]O; 73.1

### CC#CC(C)CO

- C-C: methyl radical ([CH3]) + [C]#CC(C)CO; 125.1
- C-C: [C]#CC + C[CH]CO; 124.4
- O-H: CC#CC(C)C[O] + hydrogen atom ([H]); 105.6
- C-H: [CH2]C(C#CC)CO + hydrogen atom ([H]); 102.5
- C-O: [CH2]C(C)C#CC + hydroxyl radical ([OH]); 96.8
- C-H: CC#CC(C)[CH]O + hydrogen atom ([H]); 95.7
- C-H: [CH2]C#CC(C)CO + hydrogen atom ([H]); 91.2
- C-H: CC#C[C](C)CO + hydrogen atom ([H]); 88.4
- C-C: CC#C[CH]CO + methyl radical ([CH3]); 79.7
- C-C: CC#C[CH]C + [CH2]O; 76.0